Calculated tautomeric equilibria (gas phase, 298.15 K, ±0.7 kcal/mol):

tautomer A,tautomer B,ΔH (A to B) (kcal/mol),ΔG (A to B) (kcal/mol)
CC(C)c1cccc(C(O)=NCCO)c1,CC(C)c1cccc(C(=O)NCCO)c1,-12.6,-12.7